Electron affinities of radicals (calculated, gas phase, 298.15 K, from a machine-learned potential, ±0.018 eV):

radical: anion | electron affinity (eV)
O=C1NC[C]1Oc1ccccc1: O=C1NC[C-]1Oc1ccccc1 | 1.721
O=C1NC[C]1S: O=C1NC[C-]1S | 1.852
O=C1NCC1[S]: O=C1NCC1[S-] | 2.458
O=C1[N]CC1S: O=C1[N-]CC1S | 3.099
O=C1[N]CC1Oc1ccccc1: O=C1[N-]CC1Oc1ccccc1 | 3.184